Computed bonds broken and formed (gas phase, 298.15 K, bond dissociation enthalpies in kcal/mol, ±0.5 kcal/mol)

N#CN1CCOC(O)C1 + hydrogen peroxide (OO) -> N#CO + OC1CN(O)CCO1: ΔH -21.3 kcal/mol
  broken: C-N in N#CN1CCOC(O)C1 109.5, O-O in hydrogen peroxide (OO) 50.1
  formed: C-O in N#CO 117.6, N-O in OC1CN(O)CCO1 63.3

NC(=O)N1CCOCC1 + bromine (BrBr) -> NC(=O)N1CCOC(Br)C1 + hydrogen bromide (Br): ΔH -15.7 kcal/mol
  broken: C-H in NC(=O)N1CCOCC1 96.9, Br-Br in bromine (BrBr) 46.0
  formed: C-Br in NC(=O)N1CCOC(Br)C1 71.4, H-Br in hydrogen bromide (Br) 87.2

NCC1CN(F)CCO1 + hydrogen bromide (Br) -> FN1CCOC(Br)C1 + methylamine (CN): ΔH 10.0 kcal/mol
  broken: C-C in NCC1CN(F)CCO1 82.4, Br-H in hydrogen bromide (Br) 87.2
  formed: C-Br in FN1CCOC(Br)C1 66.9, C-H in methylamine (CN) 92.7

NCC1CN(N)CCO1 + chlorine (ClCl) -> NCl + NCC1CN(Cl)CCO1: ΔH 1.8 kcal/mol
  broken: N-N in NCC1CN(N)CCO1 63.7, Cl-Cl in chlorine (ClCl) 57.8
  formed: N-Cl in NCl 61.3, N-Cl in NCC1CN(Cl)CCO1 58.4

NCC1CN(S)CCO1 + water (O) -> hydroxylamine (NO) + CC1CN(S)CCO1: ΔH 39.2 kcal/mol
  broken: N-C in NCC1CN(S)CCO1 87.1, O-H in water (O) 118.6
  formed: N-O in hydroxylamine (NO) 63.6, C-H in CC1CN(S)CCO1 102.9